**Calculated geometry (isolated molecules, Å, at the energy minimum)**

COc1cscc1CCc1c(N)cnnc1CN, C12H16N4OS:

34
COc1cscc1CCc1c(N)cnnc1CN
C 0.6770 -1.4158 1.2114
C -0.7969 1.3256 0.0651
N 0.6497 3.2716 0.2366
H 2.6640 -0.9011 -1.5354
H 1.2956 3.7782 0.8282
N -1.1543 -0.6047 -3.0297
C -0.3867 0.6606 -1.0988
H -2.3942 -2.3449 0.8734
C 0.9425 -1.3351 2.5520
H -0.3559 2.2942 1.8743
O -0.4554 -1.8617 0.6194
S 2.5276 -0.7388 2.8254
C 2.8276 -0.5916 1.1480
H 1.6306 1.3445 -1.0810
C 1.0509 0.5317 -1.5131
C -2.6995 0.1572 -1.3422
H -0.1304 3.8934 0.0636
H 1.1203 0.6413 -2.5987
H 1.0321 1.4545 1.1760
C 1.7588 -0.9683 0.3870
H -1.3360 -2.8654 2.2075
C 0.1689 2.0778 0.9419
N -3.0197 0.7781 -0.2218
H 0.3086 -1.5970 3.3800
H -0.2353 -0.9919 -3.1484
H 1.0706 -1.6478 -1.4989
C -1.5520 -2.0650 1.4972
H -1.8807 -1.2334 -3.3262
H -1.7859 -1.1429 2.0317
C -1.3924 0.0500 -1.8353
H -3.5264 -0.2961 -1.8773
C 1.6666 -0.8236 -1.1012
N -2.0624 1.3751 0.4908
H 3.7725 -0.2087 0.7985

Rotational constants (GHz): 0.575, 0.322, 0.304

CN[C@]1(N)OCC[C@H](NC(=O)Nc2nc(N)n[nH]2)[C@H]1C(=O)O, C10H18N8O4:

40
CN[C@]1(N)OCC[C@H](NC(=O)Nc2nc(N)n[nH]2)[C@H]1C(=O)O
H -1.5908 -0.7501 -1.3625
C -1.7187 0.1787 -1.9268
H -3.3192 -1.4087 1.5501
N 3.1029 -3.3441 1.5289
C 2.9406 -2.2869 0.7566
N -3.4466 2.3533 0.4105
C 4.3761 -3.7204 1.2141
H -0.3516 -0.2487 0.6108
N 4.9877 -2.9813 0.3111
N -2.3245 0.2975 0.8947
H 4.3339 -5.4753 2.1612
H -2.2015 0.6757 1.8271
O -1.8739 3.9979 -1.3297
H -0.0723 5.1305 -0.5475
H 0.9564 1.9815 -0.7474
C 0.0692 1.3585 -0.6573
C 1.6172 -0.3996 -0.0193
C -0.4061 0.9228 -2.0409
C -1.0448 2.1641 0.0452
H -2.1184 -0.0693 -2.9066
H -0.7661 2.2840 1.0928
H -4.4202 -0.0698 1.2286
O 2.4869 0.0084 -0.7751
H -0.5469 1.8012 -2.6731
H 0.3574 0.2931 -2.4974
C -2.4119 1.4502 -0.0105
H 5.7580 -5.1608 1.3359
N 4.9896 -4.7753 1.8587
O -2.7151 0.9919 -1.3112
N 1.7758 -1.5509 0.7260
C -3.5064 -0.5654 0.8894
N 0.4310 0.2292 0.1810
H 1.0923 -1.8168 1.4128
H 4.1562 -1.2866 -0.6223
N 4.0266 -2.0423 0.0271
C -1.0715 3.5535 -0.5511
O -0.0190 4.2702 -0.1121
H -4.3294 1.8590 0.4205
H -3.5308 3.0931 -0.2768
H -3.6721 -0.9423 -0.1154

Rotational constants (GHz): 0.626, 0.124, 0.113

CS(=O)(=O)c1cccc(C(N)=O)n1, C7H8N2O3S:

21
CS(=O)(=O)c1cccc(C(N)=O)n1
H 0.1527 2.6274 0.7687
H -4.1066 0.2505 -0.0894
O 1.0697 2.1616 -1.8368
C -1.0602 -1.0785 0.0134
C -2.5616 -1.0464 0.1304
C -0.3968 -2.2964 0.1419
N -3.1078 0.1656 -0.0899
S 1.6834 1.5901 -0.6786
C 1.2355 2.5650 0.7209
H 1.6515 2.1120 1.6162
H 1.5314 -3.2420 0.1148
H -0.9794 -3.1849 0.3306
C 1.6568 -1.1213 -0.2191
H 2.7298 -1.0636 -0.3182
O 3.0967 1.3538 -0.6426
C 0.9837 -2.3157 0.0214
O -3.1897 -2.0520 0.4047
H 1.6725 3.5459 0.5479
C 0.8914 0.0284 -0.3343
H -2.5207 0.9267 -0.3789
N -0.4324 0.0739 -0.2231

Rotational constants (GHz): 1.388, 0.467, 0.379